Distorted molecules: calculated positions (Å) and forces (eV/Å, ±0.009); atoms in the order of the SMILES, hydrogens last

**CSC1=CCC[C@H]1c1cccs1**

Energy above the relaxed shape: 9.129 eV

atom x y z Fx Fy Fz
C1 -0.184 0.167 -3.096 -5.301 -2.456 2.539
S2 1.129 0.661 -2.231 3.854 5.638 -2.812
C3 1.303 -0.314 -1.044 2.127 -6.825 10.319
C4 2.438 -0.755 -0.082 -5.331 4.805 -9.788
C5 2.058 -1.330 1.035 -2.280 -4.151 6.339
C6 0.513 -1.757 0.863 2.441 8.319 6.606
C7 0.039 -0.789 -0.081 -0.847 -0.806 -4.331
C8 -0.668 0.324 0.369 -6.151 5.126 3.618
C9 -2.239 0.632 0.551 14.338 6.242 3.464
C10 -2.318 1.830 1.445 -12.157 -6.749 -5.895
C11 -1.290 2.377 1.721 10.133 9.236 6.497
S12 0.196 1.615 1.280 -1.013 -0.630 -0.802
H13 -1.172 0.331 -2.429 1.790 0.042 -1.831
H14 -0.181 -0.896 -3.231 0.127 -0.665 -0.429
H15 -0.198 0.634 -4.002 -0.358 1.392 -2.229
H16 3.353 -0.500 -0.343 4.248 1.047 -1.021
H17 2.080 -0.695 1.922 0.572 0.002 0.251
H18 2.725 -2.229 1.159 -0.720 0.570 0.725
H19 0.107 -1.878 1.892 -0.352 0.739 -0.895
H20 0.669 -2.591 0.572 0.788 -10.538 -4.545
H21 -0.784 -1.270 -0.606 0.242 -0.480 -1.088
H22 -2.959 0.114 0.364 -7.892 -6.153 -2.659
H23 -3.374 2.209 1.453 1.258 -0.031 0.856
H24 -1.309 3.519 2.549 0.485 -3.675 -2.888

Bond to hydrogen, length, relaxed length, force on H away from its neighbour:
C1–H13 1.203 1.087 -2.479
C1–H14 1.072 1.088 0.714
C1–H15 1.019 1.086 2.624
C4–H16 0.985 1.082 4.487
C5–H17 1.091 1.094 0.217
C5–H18 1.126 1.090 -0.802
C6–H19 1.113 1.088 -0.780
C6–H20 0.897 1.089 11.410
C7–H21 1.088 1.092 0.554
C9–H22 0.906 1.081 10.333
C10–H23 1.122 1.080 -1.188
C11–H24 1.411 1.076 -4.677

**CC#C/C(C)=C/C=O**

Energy above the relaxed shape: 2.037 eV

atom x y z Fx Fy Fz
C1 -1.128 3.144 -0.927 4.147 1.892 -1.551
C2 -0.585 1.907 -0.559 2.549 -10.277 2.840
C3 -0.275 0.654 -0.201 -1.900 8.907 -2.786
C4 0.248 -0.613 0.146 0.271 2.737 -1.345
C5 1.591 -0.920 -0.224 5.006 3.724 -2.571
C6 -0.561 -1.391 0.772 -2.920 -3.642 3.590
C7 -0.157 -2.736 1.309 -5.110 0.761 -0.286
O8 -1.000 -3.493 1.804 1.156 0.914 -0.082
H9 -0.385 3.935 -0.623 -0.919 -0.451 -0.054
H10 -1.157 3.242 -1.996 -0.215 -0.068 -0.614
H11 -2.028 3.326 -0.544 -3.601 0.792 1.657
H12 2.022 -1.804 0.074 0.331 -2.262 0.726
H13 2.420 -0.120 0.224 -2.355 -1.587 -0.973
H14 1.837 -0.825 -1.385 -0.942 -0.145 2.297
H15 -1.605 -1.109 1.059 1.124 -0.159 -0.472
H16 0.758 -3.084 1.062 3.377 -1.135 -0.377

Bond to hydrogen, length, relaxed length, force on H away from its neighbour:
C1–H9 1.127 1.089 -0.937
C1–H10 1.074 1.088 0.611
C1–H11 0.995 1.087 4.040
C5–H12 1.028 1.084 2.295
C5–H13 1.236 1.089 -2.959
C5–H14 1.191 1.090 -2.446
C6–H15 1.119 1.080 -1.210
C7–H16 1.010 1.100 3.544

**NCc1ccc(CC(=O)O)cc1**

Energy above the relaxed shape: 10.957 eV

atom x y z Fx Fy Fz
N1 -0.992 -3.240 -1.200 0.450 -3.977 -2.155
C2 0.432 -2.943 -0.935 -2.732 6.125 -5.188
C3 0.341 -1.397 -0.560 0.668 0.328 -1.613
C4 1.279 -0.821 0.462 -0.820 -27.732 -7.336
C5 1.160 0.236 0.765 -3.170 27.631 6.007
C6 0.335 1.454 0.124 3.764 -10.537 1.724
C7 0.285 2.787 0.484 7.105 -0.122 3.990
C8 -0.922 3.017 1.185 2.205 -0.627 1.175
O9 -1.804 3.463 0.563 -3.200 0.665 1.386
O10 -0.742 2.404 2.702 -5.741 4.163 -4.031
C11 -0.192 0.806 -0.886 -6.620 8.524 -3.111
C12 -0.493 -0.392 -1.287 2.631 -9.925 -0.678
H13 -1.648 -3.242 -0.421 0.832 0.321 0.283
H14 -0.903 -4.294 -1.471 -1.020 2.263 0.381
H15 0.753 -3.555 -0.261 2.664 -3.040 4.405
H16 1.081 -3.087 -1.952 -1.696 0.360 2.313
H17 1.686 -1.675 1.152 0.096 1.816 -1.487
H18 1.736 0.565 1.512 1.970 1.587 3.278
H19 0.706 3.081 -0.421 -0.709 3.026 -1.615
H20 1.276 2.788 1.211 -2.496 0.759 -1.243
H21 -1.744 2.873 2.758 3.347 -2.220 1.365
H22 -1.027 1.503 -1.359 1.625 -0.466 -0.026
H23 -1.064 -0.751 -2.237 0.845 1.079 2.176

Bond to hydrogen, length, relaxed length, force on H away from its neighbour:
N1–H13 1.018 1.012 -0.320
N1–H14 1.092 1.010 -2.362
C2–H15 0.965 1.095 5.889
C2–H16 1.215 1.092 -2.885
C4–H17 1.171 1.083 -2.167
C5–H18 0.999 1.083 4.110
C7–H19 1.041 1.087 1.973
C7–H20 1.229 1.089 -2.747
O10–H21 1.108 0.965 -3.898
C11–H22 1.186 1.082 -1.407
C12–H23 1.165 1.081 -2.521

**C#CCCN(C)/C=C/OC(F)(F)F**

Energy above the relaxed shape: 1.047 eV

atom x y z Fx Fy Fz
C1 -0.425 2.821 3.888 0.590 -1.533 -1.886
C2 -0.070 2.094 2.970 -0.239 2.018 2.276
C3 0.426 1.313 1.879 -2.601 -1.980 0.407
C4 -0.458 1.553 0.697 0.568 0.635 -4.212
N5 -0.069 0.728 -0.578 -1.089 1.067 2.377
C6 1.201 1.059 -1.121 1.699 -3.523 -0.428
C7 -0.443 -0.602 -0.480 -1.882 0.234 0.111
C8 0.126 -1.652 -1.085 2.548 2.716 0.259
O9 -0.371 -2.885 -0.888 -0.362 -1.986 -0.794
C10 -0.679 -3.448 -2.087 -1.634 -2.605 1.634
F11 -1.168 -4.706 -1.867 1.068 0.601 0.413
F12 0.305 -3.540 -2.923 1.228 0.076 -0.559
F13 -1.669 -2.855 -2.658 -1.219 1.692 -1.131
H14 -0.795 3.390 4.680 -0.249 0.454 0.597
H15 0.206 0.257 2.163 0.919 0.397 -0.193
H16 1.426 1.501 1.647 1.628 0.092 -0.176
H17 -1.517 1.321 0.808 0.213 0.248 0.532
H18 -0.320 2.608 0.297 -0.496 -1.039 0.819
H19 1.453 2.074 -1.070 -0.154 1.501 -0.161
H20 2.044 0.508 -0.557 -0.858 0.611 -0.628
H21 1.260 0.633 -2.166 -0.024 0.832 0.893
H22 -1.463 -0.724 0.019 1.611 -0.063 -0.574
H23 1.142 -1.542 -1.560 -1.267 -0.449 0.426

Bond to hydrogen, length, relaxed length, force on H away from its neighbour:
C1–H14 1.043 1.063 0.789
C3–H15 1.115 1.091 -0.606
C3–H16 1.044 1.091 1.616
C4–H17 1.090 1.090 -0.206
C4–H18 1.137 1.090 -1.313
C6–H19 1.047 1.086 1.410
C6–H20 1.154 1.098 -1.225
C6–H21 1.130 1.089 -1.141
C7–H22 1.142 1.082 -1.683
C8–H23 1.127 1.077 -1.366